Calculated enthalpies of isomers of C10H8ClNO (gas phase, 298.15 K, from a machine-learned potential, ±2 kJ/mol)

{"isomer": "C#Cc1ccc(Cl)c(NC(C)=O)c1", "relative_enthalpy_kj_per_mol": 66.0}
{"isomer": "C[C@]1(C#N)Cc2ccc(Cl)cc2O1", "relative_enthalpy_kj_per_mol": 0.0}